Relaxed molecules, computed positions (Å). Atoms in the order of the SMILES, hydrogens last

**CCc1cccc(/C=C\[N+](=O)[O-])c1**

| atom | x (Å) | y (Å) | z (Å) |
| --- | --- | --- | --- |
| C1 | -1.71 | 1.43 | 2.08 |
| C2 | -0.62 | 0.40 | 2.37 |
| C3 | 0.36 | 0.30 | 1.24 |
| C4 | 1.55 | 1.03 | 1.26 |
| C5 | 2.44 | 0.96 | 0.19 |
| C6 | 2.14 | 0.16 | -0.91 |
| C7 | 0.93 | -0.54 | -0.96 |
| C8 | 0.67 | -1.37 | -2.14 |
| C9 | -0.47 | -1.70 | -2.75 |
| N10 | -1.79 | -1.23 | -2.37 |
| O11 | -1.93 | -0.10 | -1.95 |
| O12 | -2.70 | -2.04 | -2.53 |
| C13 | 0.07 | -0.48 | 0.13 |
| H14 | -2.24 | 1.18 | 1.17 |
| H15 | -1.27 | 2.42 | 1.94 |
| H16 | -2.42 | 1.49 | 2.90 |
| H17 | -1.08 | -0.58 | 2.54 |
| H18 | -0.09 | 0.67 | 3.29 |
| H19 | 1.79 | 1.64 | 2.11 |
| H20 | 3.37 | 1.51 | 0.21 |
| H21 | 2.83 | 0.10 | -1.75 |
| H22 | 1.55 | -1.80 | -2.61 |
| H23 | -0.52 | -2.39 | -3.57 |
| H24 | -0.85 | -1.05 | 0.12 |

**OCCCC=C=CC(F)F**

| atom | x (Å) | y (Å) | z (Å) |
| --- | --- | --- | --- |
| O1 | 0.18 | -1.42 | -1.60 |
| C2 | 0.84 | -0.25 | -2.03 |
| C3 | -0.06 | 0.97 | -2.07 |
| C4 | -0.40 | 1.55 | -0.70 |
| C5 | -1.21 | 0.61 | 0.16 |
| C6 | -0.84 | 0.21 | 1.35 |
| C7 | -0.42 | -0.22 | 2.51 |
| C8 | 0.41 | -1.46 | 2.64 |
| F9 | 0.76 | -1.94 | 1.42 |
| F10 | 1.57 | -1.16 | 3.30 |
| H11 | 0.16 | -1.43 | -0.64 |
| H12 | 1.20 | -0.46 | -3.04 |
| H13 | 1.72 | -0.04 | -1.41 |
| H14 | 0.43 | 1.75 | -2.65 |
| H15 | -0.98 | 0.71 | -2.60 |
| H16 | 0.51 | 1.82 | -0.17 |
| H17 | -0.98 | 2.47 | -0.83 |
| H18 | -2.15 | 0.25 | -0.24 |
| H19 | -0.66 | 0.29 | 3.43 |
| H20 | -0.08 | -2.26 | 3.18 |